Isomers of C13H14O3, computed (isolated molecules, 298.15 K, from a machine-learned potential, ±1.1 kJ/mol)

| isomer | relative enthalpy (kJ/mol) |
| --- | --- |
| CC(=O)/C(O)=C\C(=O)Cc1ccc(C)cc1 | 35.9 |
| CC(=O)/C(O)=C/C(=O)Cc1ccc(C)cc1 | 0.0 |